Proton affinities of C=COC(=O)CN (computed, gas phase, 298.15 K, ±0.019 eV)

{"ion_formed": "C=COC(=O)C[NH3+]", "atom": "N", "proton_affinity_ev": 9.273}
{"ion_formed": "C=COC(=[OH+])CN", "atom": "O", "proton_affinity_ev": 8.908}